Distorted molecules, computed positions (Å) and forces (eV/Å, ±0.009). Atoms in the order of the SMILES, hydrogens last

## CC(=O)C[C@@H]1CC[C@@H](OC(F)(F)F)CC1

Energy above the relaxed shape: 0.347 eV

atom	x (Å)	y (Å)	z (Å)	Fx (eV/Å)	Fy (eV/Å)	Fz (eV/Å)
C1	0.715	3.210	-3.205	-0.702	1.401	-2.840
C2	0.996	2.423	-2.058	2.448	-1.824	3.014
O3	2.157	2.158	-1.694	-1.608	0.491	-0.755
C4	-0.160	1.920	-1.234	-0.055	0.836	0.648
C5	0.208	0.931	-0.140	-1.514	-1.159	-0.885
C6	0.572	-0.441	-0.756	1.602	0.755	-0.324
C7	0.913	-1.476	0.301	0.476	-0.059	0.544
C8	-0.257	-1.653	1.263	0.206	-0.393	-0.761
O9	0.184	-2.568	2.308	-0.821	-0.181	-0.085
C10	-0.677	-3.564	2.560	-0.134	-0.101	-1.060
F11	-0.214	-4.281	3.546	0.205	-0.328	0.399
F12	-0.855	-4.382	1.478	0.317	0.350	0.505
F13	-1.919	-3.165	2.870	0.132	0.300	0.139
C14	-0.680	-0.350	1.865	0.163	0.874	0.771
C15	-0.987	0.715	0.809	0.345	-1.409	-0.760
H16	0.268	2.564	-3.991	0.094	0.327	0.419
H17	1.617	3.645	-3.637	-0.059	-0.062	0.188
H18	-0.012	4.013	-3.010	0.159	-0.320	0.018
H19	-0.650	2.824	-0.803	0.307	-0.390	-0.111
H20	-0.910	1.519	-1.888	-0.490	-0.399	-0.454
H21	1.043	1.295	0.401	0.877	0.394	0.600
H22	-0.212	-0.789	-1.396	-0.854	-0.220	-0.233
H23	1.440	-0.316	-1.448	-0.474	-0.025	0.623
H24	1.219	-2.435	-0.136	-0.359	0.152	0.015
H25	1.798	-1.153	0.887	-0.458	0.040	-0.203
H26	-1.102	-2.088	0.706	0.248	-0.083	0.277
H27	0.135	0.012	2.508	-0.064	-0.094	-0.120
H28	-1.546	-0.462	2.522	0.046	-0.221	-0.098
H29	-1.866	0.355	0.241	0.306	0.303	-0.023
H30	-1.258	1.618	1.285	-0.339	1.046	0.550

## C(/C=C/C1CCC1)=C\c1ccccc1

Energy above the relaxed shape: 3.290 eV

atom	x (Å)	y (Å)	z (Å)	Fx (eV/Å)	Fy (eV/Å)	Fz (eV/Å)
C1	0.252	-0.216	0.374	0.746	0.147	2.541
C2	-0.679	0.695	-0.209	0.987	-1.780	-0.595
C3	-1.120	0.523	-1.426	-0.843	-0.094	-3.605
C4	-2.079	1.535	-2.169	1.293	-5.241	1.213
C5	-3.243	0.774	-2.902	-3.247	3.569	0.919
C6	-3.101	1.894	-4.065	1.568	-0.138	4.721
C7	-1.602	2.061	-3.434	-0.081	-0.826	-5.753
C8	0.620	0.012	1.683	3.808	-6.708	-3.153
C9	1.700	-0.958	2.388	-2.358	6.037	2.113
C10	2.136	-2.144	1.981	-4.823	-1.037	-7.848
C11	2.919	-2.954	2.560	6.448	-1.540	6.984
C12	3.519	-2.397	3.806	0.340	-2.122	0.674
C13	3.080	-1.201	4.392	1.040	0.307	0.369
C14	2.199	-0.448	3.634	-1.283	-0.372	-1.314
H15	0.659	-1.068	-0.204	-0.408	0.635	0.438
H16	-1.004	1.489	0.347	-0.716	1.983	1.475
H17	-0.729	-0.399	-2.024	-0.885	1.803	0.881
H18	-2.354	2.278	-1.491	-0.885	1.119	1.018
H19	-3.076	-0.175	-3.295	1.095	-1.574	-0.415
H20	-4.310	0.686	-2.383	2.227	0.405	-0.848
H21	-3.289	1.562	-5.012	-0.195	-0.427	-2.516
H22	-3.592	2.803	-3.760	-0.737	0.100	-0.296
H23	-1.188	3.044	-3.596	0.300	0.227	0.524
H24	-1.016	1.322	-4.137	-0.500	1.111	1.931
H25	0.359	0.812	2.201	-1.307	3.319	2.198
H26	1.737	-2.618	0.992	0.236	1.344	1.435
H27	3.315	-3.915	2.261	-0.445	0.143	-0.383
H28	4.262	-3.027	4.397	-1.026	0.817	-0.977
H29	3.461	-0.744	5.381	-0.469	-1.232	-1.750
H30	1.799	0.490	3.995	0.121	0.026	0.020

## C=C(C)C1=CCC[C@H]1c1ccc([N+](=O)[O-])cc1

Energy above the relaxed shape: 1.438 eV

atom	x (Å)	y (Å)	z (Å)	Fx (eV/Å)	Fy (eV/Å)	Fz (eV/Å)
C1	1.308	1.822	1.681	-0.011	0.040	0.000
C2	1.537	0.520	1.909	0.018	-0.027	0.002
C3	1.869	0.018	3.284	-0.023	-0.014	0.015
C4	1.472	-0.462	0.828	-0.024	0.025	-0.005
C5	1.612	-1.792	0.956	0.003	-0.021	0.035
C6	1.448	-2.515	-0.349	-0.022	-0.002	-0.012
C7	1.570	-1.380	-1.377	-0.008	0.017	0.009
C8	1.176	-0.091	-0.612	0.059	0.068	-0.063
C9	-0.270	0.285	-0.848	0.981	-0.099	0.039
C10	-1.310	-0.329	-0.147	5.431	-0.387	0.163
C11	-2.472	0.076	-0.523	-9.434	-5.069	5.794
C12	-2.909	0.923	-1.397	0.484	3.517	-3.736
N13	-4.307	1.262	-1.686	-0.154	-0.355	0.387
O14	-4.520	2.109	-2.542	0.170	-0.083	0.072
O15	-5.175	0.676	-1.056	0.067	0.010	-0.013
C16	-1.904	1.559	-2.110	-0.030	0.653	-0.677
C17	-0.587	1.229	-1.828	0.003	0.022	-0.025
H18	1.360	2.543	2.485	-0.003	-0.015	-0.012
H19	1.055	2.195	0.699	0.003	-0.002	0.002
H20	1.125	-0.703	3.626	0.003	0.008	-0.005
H21	2.835	-0.487	3.291	0.010	-0.004	-0.004
H22	1.903	0.838	3.996	0.001	0.008	0.003
H23	1.790	-2.301	1.894	-0.004	0.010	-0.019
H24	0.470	-3.003	-0.397	0.002	-0.004	0.003
H25	2.195	-3.293	-0.501	0.009	-0.013	0.000
H26	0.962	-1.533	-2.266	-0.002	-0.006	-0.008
H27	2.610	-1.292	-1.689	0.005	0.002	-0.008
H28	1.795	0.746	-0.938	0.039	0.002	-0.006
H29	-1.078	-1.048	0.627	-0.358	0.054	-0.038
H30	-3.448	-0.483	0.117	2.665	1.608	-1.833
H31	-2.161	2.290	-2.861	0.112	0.050	-0.058
H32	0.210	1.715	-2.374	0.007	0.003	-0.003

## C=CC(C=C)OC(=O)CC(F)F

Energy above the relaxed shape: 0.475 eV

atom	x (Å)	y (Å)	z (Å)	Fx (eV/Å)	Fy (eV/Å)	Fz (eV/Å)
C1	2.975	0.910	-0.417	0.012	-0.013	0.012
C2	1.800	0.865	-1.038	0.011	-0.023	-0.017
C3	0.886	-0.323	-0.973	-0.189	0.108	0.071
C4	0.552	-0.840	-2.338	0.025	-0.016	-0.005
C5	-0.668	-0.916	-2.862	-0.017	0.014	0.047
O6	-0.344	0.069	-0.325	-0.207	0.141	-0.964
C7	-0.346	-0.003	1.013	-7.515	3.520	-5.082
O8	0.487	-0.394	1.628	8.227	-3.880	6.133
C9	-1.627	0.551	1.581	-0.382	0.152	-0.152
C10	-2.007	-0.166	2.849	-0.023	0.074	-0.109
F11	-3.070	0.462	3.417	0.019	-0.013	0.031
F12	-2.402	-1.431	2.554	0.007	-0.041	0.011
H13	3.618	1.774	-0.494	0.008	0.013	0.009
H14	3.317	0.081	0.188	0.000	0.009	-0.013
H15	1.447	1.699	-1.634	0.000	-0.008	0.005
H16	1.354	-1.104	-0.375	0.039	-0.036	-0.012
H17	1.415	-1.154	-2.912	0.006	-0.009	-0.016
H18	-1.540	-0.605	-2.306	0.017	0.005	0.001
H19	-0.814	-1.299	-3.860	0.006	-0.016	-0.037
H20	-1.461	1.603	1.811	-0.012	0.000	-0.006
H21	-2.440	0.479	0.862	-0.029	0.024	0.052
H22	-1.202	-0.223	3.576	-0.002	-0.008	0.040